# Calculated bond lengths and angles (gas phase, atoms numbered as in the SMILES, hydrogens last)

## C#CCC(=O)O[C@H](C=C)c1ccc(Cl)cc1

| bond | length (Å) |
| --- | --- |
| C1#C2 | 1.204 |
| C2-C3 | 1.459 |
| C3-C4 | 1.516 |
| C4=O5 | 1.203 |
| C4-O6 | 1.337 |
| O6-C7 | 1.444 |
| C7-C8 | 1.497 |
| C8=C9 | 1.331 |
| C7-C10 | 1.510 |
| C10:C11 | 1.392 |
| C11:C12 | 1.390 |
| C12:C13 | 1.387 |
| C13-Cl14 | 1.731 |
| C13:C15 | 1.390 |
| C15:C16 | 1.388 |
| C16:C10 | 1.394 |

| angle | value (degrees) |
| --- | --- |
| C1-C2-C3 | 179.1 |
| C2-C3-C4 | 114.0 |
| C3-C4-O5 | 123.8 |
| C3-C4-O6 | 111.2 |
| O5-C4-O6 | 125.0 |
| C4-O6-C7 | 116.0 |
| O6-C7-C8 | 107.6 |
| O6-C7-C10 | 109.6 |
| C8-C7-C10 | 112.9 |
| C7-C8-C9 | 125.2 |
| C7-C10-C11 | 120.4 |
| C7-C10-C16 | 120.3 |
| C11-C10-C16 | 119.3 |
| C10-C11-C12 | 120.7 |

## CN(C)[C@H](N)C(=O)NCS(C)(=O)=O

| bond | length (Å) |
| --- | --- |
| C1-N2 | 1.456 |
| N2-C3 | 1.460 |
| N2-C4 | 1.457 |
| C4-N5 | 1.448 |
| C4-C6 | 1.532 |
| C6=O7 | 1.220 |
| C6-N8 | 1.352 |
| N8-C9 | 1.426 |
| C9-S10 | 1.796 |
| S10-C11 | 1.764 |
| S10=O12 | 1.434 |
| S10=O13 | 1.433 |

| angle | value (degrees) |
| --- | --- |
| C1-N2-C3 | 110.0 |
| C1-N2-C4 | 110.8 |
| C3-N2-C4 | 112.1 |
| N2-C4-N5 | 115.1 |
| N2-C4-C6 | 109.8 |
| N5-C4-C6 | 109.0 |
| C4-C6-O7 | 122.4 |
| C4-C6-N8 | 114.1 |
| O7-C6-N8 | 123.5 |
| C6-N8-C9 | 121.7 |
| N8-C9-S10 | 113.0 |
| C9-S10-C11 | 103.9 |
| C9-S10-O12 | 107.6 |
| C9-S10-O13 | 106.4 |

## Cc1cnccc1F

| bond | length (Å) |
| --- | --- |
| C1-C2 | 1.497 |
| C2:C3 | 1.393 |
| C3:N4 | 1.335 |
| N4:C5 | 1.333 |
| C5:C6 | 1.390 |
| C6:C7 | 1.379 |
| C7-F8 | 1.340 |
| C7:C2 | 1.386 |

| angle | value (degrees) |
| --- | --- |
| C1-C2-C3 | 122.9 |
| C1-C2-C7 | 121.9 |
| C3-C2-C7 | 115.2 |
| C2-C3-N4 | 125.2 |
| C3-N4-C5 | 117.0 |
| N4-C5-C6 | 123.7 |
| C5-C6-C7 | 117.0 |
| C6-C7-F8 | 119.4 |
| C6-C7-C2 | 121.9 |
| F8-C7-C2 | 118.7 |

## CN(C)c1c(Cl)cccc1C(=O)O

| bond | length (Å) |
| --- | --- |
| C1-N2 | 1.464 |
| N2-C3 | 1.464 |
| N2-C4 | 1.438 |
| C4:C5 | 1.401 |
| C5-Cl6 | 1.735 |
| C5:C7 | 1.388 |
| C7:C8 | 1.387 |
| C8:C9 | 1.385 |
| C9:C10 | 1.394 |
| C10-C11 | 1.518 |
| C11=O12 | 1.204 |
| C11-O13 | 1.326 |
| C10:C4 | 1.407 |

| angle | value (degrees) |
| --- | --- |
| C1-N2-C3 | 113.5 |
| C1-N2-C4 | 114.8 |
| C3-N2-C4 | 114.7 |
| N2-C4-C5 | 123.6 |
| N2-C4-C10 | 118.8 |
| C5-C4-C10 | 117.7 |
| C4-C5-Cl6 | 121.3 |
| C4-C5-C7 | 121.8 |
| Cl6-C5-C7 | 116.8 |
| C5-C7-C8 | 119.6 |
| C7-C8-C9 | 119.7 |
| C8-C9-C10 | 120.9 |
| C9-C10-C11 | 115.2 |
| C9-C10-C4 | 120.3 |

## CO[C@H](SCO)C(=O)c1nnns1

| bond | length (Å) |
| --- | --- |
| C1-O2 | 1.421 |
| O2-C3 | 1.383 |
| C3-S4 | 1.839 |
| S4-C5 | 1.827 |
| C5-O6 | 1.395 |
| C3-C7 | 1.510 |
| C7=O8 | 1.210 |
| C7-C9 | 1.489 |
| C9:N10 | 1.310 |
| N10:N11 | 1.353 |
| N11:N12 | 1.283 |
| N12:S13 | 1.670 |
| S13:C9 | 1.692 |

| angle | value (degrees) |
| --- | --- |
| C1-O2-C3 | 112.7 |
| O2-C3-S4 | 115.1 |
| O2-C3-C7 | 108.8 |
| S4-C3-C7 | 105.2 |
| C3-S4-C5 | 99.5 |
| S4-C5-O6 | 116.2 |
| C3-C7-O8 | 124.0 |
| C3-C7-C9 | 116.1 |
| O8-C7-C9 | 119.9 |
| C7-C9-N10 | 124.1 |
| C7-C9-S13 | 123.7 |
| N10-C9-S13 | 112.1 |
| C9-N10-N11 | 111.1 |
| N10-N11-N12 | 115.4 |